Electron affinities of radicals, calculated (gas phase, 298.15 K, ±0.02 eV)

radical	anion	electron affinity (eV)
COCC(C)CC[NH]	COCC(C)CC[NH-]	0.884
N#Cc1nc(C[NH])co1	N#Cc1nc(C[NH-])co1	1.514
CSc1nncn1CSc1cccc2c1C[N]CN2	CSc1nncn1CSc1cccc2c1C[N-]CN2	1.716
[NH]c1ccc(C=CF)cc1	[NH-]c1ccc(C=CF)cc1	1.871
CS[CH]C(=O)NCOC(C)=O	CS[CH-]C(=O)NCOC(C)=O	1.972
CSc1nncn1CSc1cccc2c1CNC[N]2	CSc1nncn1CSc1cccc2c1CNC[N-]2	2.009
[CH2]C(=O)OCNC(=O)CSC	[CH2-]C(=O)OCNC(=O)CSC	2.386
Cc1cncc(C([O])c2ccccc2N(C)c2ccccc2)c1	Cc1cncc(C([O-])c2ccccc2N(C)c2ccccc2)c1	2.738
CSCC(=O)[N]COC(C)=O	CSCC(=O)[N-]COC(C)=O	3.205